**Bond lengths and angles (computed, isolated molecules, atoms numbered as in the SMILES, hydrogens last)**

CC(=O)c1cccc(B(O)O)n1

bond	length (Å)
C1-C2	1.502
C2=O3	1.213
C2-C4	1.503
C4:C5	1.394
C5:C6	1.385
C6:C7	1.390
C7:C8	1.394
C8-B9	1.573
B9-O10	1.358
B9-O11	1.355
C8:N12	1.349
N12:C4	1.334

angle	value (degrees)
C1-C2-O3	122.5
C1-C2-C4	117.8
O3-C2-C4	119.7
C2-C4-C5	119.3
C2-C4-N12	117.5
C5-C4-N12	123.2
C4-C5-C6	118.5
C5-C6-C7	118.7
C6-C7-C8	119.5
C7-C8-B9	123.8
C7-C8-N12	121.7
B9-C8-N12	114.5
C8-B9-O10	119.3
C8-B9-O11	119.3

CSc1cccc(NC(=O)CF)c1

bond	length (Å)
C1-S2	1.796
S2-C3	1.757
C3:C4	1.398
C4:C5	1.386
C5:C6	1.389
C6:C7	1.393
C7-N8	1.408
N8-C9	1.354
C9=O10	1.217
C9-C11	1.517
C11-F12	1.387
C7:C13	1.395
C13:C3	1.394

angle	value (degrees)
C1-S2-C3	102.7
S2-C3-C4	116.6
S2-C3-C13	123.1
C4-C3-C13	120.3
C3-C4-C5	119.6
C4-C5-C6	120.7
C5-C6-C7	119.5
C6-C7-N8	117.1
C6-C7-C13	120.7
N8-C7-C13	122.2
C7-N8-C9	128.6
N8-C9-O10	127.0
N8-C9-C11	114.4
O10-C9-C11	118.6

Nc1cccc([C@H](O)O[C@@]2(C[C@@H](O)c3ccccc3)CCCO2)c1

bond	length (Å)
N1-C2	1.395
C2:C3	1.396
C3:C4	1.389
C4:C5	1.390
C5:C6	1.394
C6-C7	1.510
C7-O8	1.405
C7-O9	1.408
O9-C10	1.434
C10-C11	1.519
C11-C12	1.521
C12-O13	1.426
C12-C14	1.510
C14:C15	1.394
C15:C16	1.391
C16:C17	1.391
C17:C18	1.391
C18:C19	1.390
C10-C20	1.517
C20-C21	1.531
C21-C22	1.536
C22-O23	1.437
C6:C24	1.389
C24:C2	1.397
O23-C10	1.401
C19:C14	1.394

angle	value (degrees)
N1-C2-C3	120.6
N1-C2-C24	120.5
C3-C2-C24	118.8
C2-C3-C4	120.2
C3-C4-C5	120.8
C4-C5-C6	119.2
C5-C6-C7	120.8
C5-C6-C24	120.1
C7-C6-C24	119.2
C6-C7-O8	111.4
C6-C7-O9	110.1
O8-C7-O9	109.6
C7-O9-C10	115.9
O9-C10-C11	110.8

CNc1cnc(NC(=O)O)s1

bond	length (Å)
C1-N2	1.451
N2-C3	1.390
C3:C4	1.361
C4:N5	1.384
N5:C6	1.290
C6-N7	1.389
N7-C8	1.355
C8=O9	1.208
C8-O10	1.349
C6:S11	1.736
S11:C3	1.740

angle	value (degrees)
C1-N2-C3	115.4
N2-C3-C4	129.7
N2-C3-S11	120.0
C4-C3-S11	110.2
C3-C4-N5	115.4
C4-N5-C6	110.1
N5-C6-N7	120.8
N5-C6-S11	116.5
N7-C6-S11	122.7
C6-N7-C8	124.5
N7-C8-O9	125.4
N7-C8-O10	110.4
O9-C8-O10	124.2
C6-S11-C3	87.8